## Conformers, calculated (isolated molecules, atoms numbered as in the SMILES, hydrogens last, ±0.4 kJ/mol)

### Cc1cnc(N(O)/C=N/O)c2c1SC[C@H]2C(N)=O

conformer: shape | ΔE (kJ/mol)
- 1: N4-C5-N6-O7 -21°; C5-N6-O7-H23 27°; C5-N6-C8-N9 19°; C8-N9-O10-H25 175°; C14-C15-C16-N17 175°; hydrogen bond O7-H···N4 1.93 Å | 0.0
- 2: N4-C5-N6-O7 152°; C5-N6-O7-H23 -144°; C5-N6-C8-N9 151°; C8-N9-O10-H25 -179°; C14-C15-C16-N17 -166°; hydrogen bond O7-H···N9 1.88 Å; hydrogen bond N17-H···O7 2.09 Å | 6.1
- 3: N4-C5-N6-O7 124°; C5-N6-O7-H23 -122°; C5-N6-C8-N9 137°; C8-N9-O10-H25 -178°; C14-C15-C16-N17 -134°; hydrogen bond O7-H···N9 1.94 Å; hydrogen bond N17-H···O7 2.09 Å | 10.3
- 4: N4-C5-N6-O7 -20°; C5-N6-O7-H23 26°; C5-N6-C8-N9 15°; C8-N9-O10-H25 166°; C14-C15-C16-N17 -122°; hydrogen bond O7-H···N4 1.93 Å | 10.6
- 5: N4-C5-N6-O7 -27°; C5-N6-O7-H23 37°; C5-N6-C8-N9 -141°; C8-N9-O10-H25 180°; C14-C15-C16-N17 177°; hydrogen bond O7-H···N4 2.06 Å | 14.1

### Cc1cnc(N(O)/C=N\O)c2c1SC[C@H]2C(N)=O

- 1: N4-C5-N6-O7 137°; C5-N6-O7-H23 160°; C5-N6-C8-N9 -176°; C8-N9-O10-H25 -179°; C14-C15-C16-N17 169°; hydrogen bond O7-H···O10 1.88 Å | 0.0
- 2: N4-C5-N6-O7 -50°; C5-N6-O7-H23 42°; C5-N6-C8-N9 57°; C8-N9-O10-H25 -179°; C14-C15-C16-N17 -180°; hydrogen bond O7-H···N4 2.13 Å | 2.3
- 3: N4-C5-N6-O7 157°; C5-N6-O7-H23 101°; C5-N6-C8-N9 -164°; C8-N9-O10-H25 177°; C14-C15-C16-N17 35°; hydrogen bond O7-H···O18 1.91 Å | 2.7
- 4: N4-C5-N6-O7 -11°; C5-N6-O7-H23 17°; C5-N6-C8-N9 165°; C8-N9-O10-H25 -179°; C14-C15-C16-N17 176°; hydrogen bond O7-H···N4 1.91 Å | 9.5

### O[C@H](/C=C/c1ccc(F)cc1)C(F)(F)F

- 1: H16-O1-C2-C3 -176°; O1-C2-C3-C4 1°; C3-C4-C5-C6 180°; O1-C2-C12-F13 -57° | 0.0
- 2: H16-O1-C2-C3 51°; O1-C2-C3-C4 115°; C3-C4-C5-C6 -179°; O1-C2-C12-F13 -177° | 3.0
- 3: H16-O1-C2-C3 -45°; O1-C2-C3-C4 120°; C3-C4-C5-C6 -11°; O1-C2-C12-F13 65° | 3.4
- 4: H16-O1-C2-C3 -65°; O1-C2-C3-C4 -11°; C3-C4-C5-C6 0°; O1-C2-C12-F13 179° | 6.5
- 5: H16-O1-C2-C3 52°; O1-C2-C3-C4 -119°; C3-C4-C5-C6 14°; O1-C2-C12-F13 62° | 6.6

### c1ccc(N[C@H]2CC[C@]34CCCC[C@H]3CSC[C@H]4NC2)cc1

- 1: C3-C4-N5-C6 -24°; C4-N5-C6-C7 172° | 0.0
- 2: C3-C4-N5-C6 -34°; C4-N5-C6-C7 169° | 6.8
- 3: C3-C4-N5-C6 -26°; C4-N5-C6-C7 170° | 9.7